## Conformers (calculated, gas phase, atoms numbered as in the SMILES, hydrogens last, ±0.4 kJ/mol)

### N#CC[C@H]1COC(=O)[C@@H]1CC(=O)O

conformer	shape	relative energy (kJ/mol)
1	C2-C3-C4-C5 57°; C7-C9-C10-C11 162°; C9-C10-C11-O12 -5°; C10-C11-O13-H22 179°	0.0
2	C2-C3-C4-C5 166°; C7-C9-C10-C11 154°; C9-C10-C11-O12 -12°; C10-C11-O13-H22 -179°	2.0
3	C2-C3-C4-C5 -180°; C7-C9-C10-C11 -58°; C9-C10-C11-O12 -4°; C10-C11-O13-H22 -180°	2.3
4	C2-C3-C4-C5 62°; C7-C9-C10-C11 76°; C9-C10-C11-O12 31°; C10-C11-O13-H22 -178°	8.4
5	C2-C3-C4-C5 -62°; C7-C9-C10-C11 -67°; C9-C10-C11-O12 -101°; C10-C11-O13-H22 -3°; hydrogen bond O13-H···O8 2.02 Å	8.9

### N#CC[C@H]1COC(=O)[C@H]1Cl

conformer	shape	relative energy (kJ/mol)
1	C2-C3-C4-C5 61°	0.0
2	C2-C3-C4-C5 180°	0.6
3	C2-C3-C4-C5 66°	1.0
4	C2-C3-C4-C5 -38°	9.8
5	C2-C3-C4-C5 -54°	11.9

### N#CC[C@H]1COC(=O)[C@@H]1Cl

conformer	shape	relative energy (kJ/mol)
1	C2-C3-C4-C5 -58°	0.0
2	C2-C3-C4-C5 66°	2.3
3	C2-C3-C4-C5 61°	2.5
4	C2-C3-C4-C5 -176°	3.2
5	C2-C3-C4-C5 173°	11.3

### N#CC[C@H]1COC(=O)[C@@H]1F

conformer	shape	relative energy (kJ/mol)
1	C2-C3-C4-C5 -58°	0.0
2	C2-C3-C4-C5 60°	2.1
3	C2-C3-C4-C5 65°	4.3
4	C2-C3-C4-C5 -177°	5.5
5	C2-C3-C4-C5 177°	9.6

### N#CC[C@H]1COC(=O)[C@H]1Oc1ccccc1

conformer	shape	relative energy (kJ/mol)
1	C2-C3-C4-C5 67°; C7-C9-O10-C11 -92°; C9-O10-C11-C12 25°	0.0
2	C2-C3-C4-C5 61°; C7-C9-O10-C11 -89°; C9-O10-C11-C12 -162°	0.4
3	C2-C3-C4-C5 -179°; C7-C9-O10-C11 -88°; C9-O10-C11-C12 17°	1.2
4	C2-C3-C4-C5 -175°; C7-C9-O10-C11 -89°; C9-O10-C11-C12 104°	4.7

### N#CC[C@H]1COC(=O)[C@@H]1Oc1ccccc1

conformer	shape	relative energy (kJ/mol)
1	C2-C3-C4-C5 -57°; C7-C9-O10-C11 91°; C9-O10-C11-C12 157°	0.0
2	C2-C3-C4-C5 62°; C7-C9-O10-C11 92°; C9-O10-C11-C12 156°	2.0
3	C2-C3-C4-C5 65°; C7-C9-O10-C11 88°; C9-O10-C11-C12 -18°	3.9